**Calculated conformers (isolated molecules, atoms numbered as in the SMILES, hydrogens last, ±0.004 eV)**

**O=C(c1ccco1)C1CC1**

conformer: shape | energy above the lowest (eV)
1: O1-C2-C3-C4 0°; O1-C2-C8-C9 -34° | 0.000
2: O1-C2-C3-C4 -180°; O1-C2-C8-C9 34° | 0.053
3: O1-C2-C3-C4 0°; O1-C2-C8-C9 -144° | 0.130
4: O1-C2-C3-C4 180°; O1-C2-C8-C9 144° | 0.217

**CC[C@@H](O)/C=C\C1CCC1**

1: C1-C2-C3-O4 171°; C2-C3-O4-H17 174°; C2-C3-C5-C6 110°; C5-C6-C7-C8 -117° | 0.000
2: C1-C2-C3-O4 61°; C2-C3-O4-H17 173°; C2-C3-C5-C6 121°; C5-C6-C7-C8 -122° | 0.016
3: C1-C2-C3-O4 -64°; C2-C3-O4-H17 174°; C2-C3-C5-C6 115°; C5-C6-C7-C8 134° | 0.050
4: C1-C2-C3-O4 171°; C2-C3-O4-H17 172°; C2-C3-C5-C6 111°; C5-C6-C7-C8 140° | 0.050
5: C1-C2-C3-O4 -64°; C2-C3-O4-H17 178°; C2-C3-C5-C6 96°; C5-C6-C7-C8 140° | 0.053

**CC#CC(O)(O)CN(C)C**

1: C3-C4-O5-H14 -156°; C3-C4-O6-H15 -63°; C3-C4-C7-N8 163°; C4-C7-N8-C9 91°; hydrogen bond O5-H···N8 2.04 Å | 0.000
2: C3-C4-O5-H14 -63°; C3-C4-O6-H15 -156°; C3-C4-C7-N8 163°; C4-C7-N8-C9 90°; hydrogen bond O6-H···N8 2.05 Å | 0.000
3: C3-C4-O5-H14 49°; C3-C4-O6-H15 111°; C3-C4-C7-N8 -89°; C4-C7-N8-C9 80°; hydrogen bond O6-H···N8 1.98 Å | 0.080
4: C3-C4-O5-H14 54°; C3-C4-O6-H15 -179°; C3-C4-C7-N8 -47°; C4-C7-N8-C9 166° | 0.221